# Computed conformers (isolated molecules, atoms numbered as in the SMILES, hydrogens last, machine-learned potential, ±0.4 kJ/mol)

## C=C[C@H]1CCC[C@@H]2[C@H]3CNCC[C@]123

| conformer | shape | relative energy (kJ/mol) |
| --- | --- | --- |
| 1 | C1-C2-C3-C4 -1°; C2 on C3 axial; C8 on C7 equatorial; C12 on C13 axial; C8 on C13 equatorial; C7 on C8 equatorial; C3 on C13 axial; C7 on C13 equatorial | 0.00 |
| 2 | C1-C2-C3-C4 132°; C2 on C3 axial; C8 on C7 equatorial; C12 on C13 axial; C8 on C13 equatorial; C7 on C8 equatorial; C3 on C13 axial; C7 on C13 equatorial | 3.50 |
| 3 | C1-C2-C3-C4 -10° | 5.66 |
| 4 | C1-C2-C3-C4 1° | 7.79 |
| 5 | C1-C2-C3-C4 -130°; C2 on C3 axial; C8 on C7 equatorial; C12 on C13 axial; C8 on C13 equatorial; C7 on C8 equatorial; C3 on C13 axial; C7 on C13 equatorial | 11.05 |

## CC(C)(C)[C@H]1C[C@H](C(N)=O)CO1

| conformer | shape | relative energy (kJ/mol) |
| --- | --- | --- |
| 1 | C1-C2-C5-C6 58°; C6-C7-C8-N9 -77°; C7-C8-N9-H26 -5°; hydrogen bond N9-H···O12 2.12 Å | 0.00 |
| 2 | C1-C2-C5-C6 60°; C6-C7-C8-N9 134°; C7-C8-N9-H26 -178° | 3.99 |
| 3 | C1-C2-C5-C6 178°; C6-C7-C8-N9 147°; C7-C8-N9-H26 179° | 4.08 |
| 4 | C1-C2-C5-C6 63°; C6-C7-C8-N9 131°; C7-C8-N9-H26 179° | 4.11 |
| 5 | C1-C2-C5-C6 64°; C6-C7-C8-N9 132°; C7-C8-N9-H26 -5° | 4.18 |

## C=C[C@H](OC#N)c1ccco1

| conformer | shape | relative energy (kJ/mol) |
| --- | --- | --- |
| 1 | C1-C2-C3-O4 -112°; C2-C3-O4-C5 -64°; C2-C3-C7-C8 23° | 0.00 |
| 2 | C1-C2-C3-O4 -106°; C2-C3-O4-C5 67°; C2-C3-C7-C8 -137° | 0.21 |
| 3 | C1-C2-C3-O4 1°; C2-C3-O4-C5 -76°; C2-C3-C7-C8 30° | 0.39 |
| 4 | C1-C2-C3-O4 141°; C2-C3-O4-C5 -64°; C2-C3-C7-C8 47° | 1.31 |
| 5 | C1-C2-C3-O4 -111°; C2-C3-O4-C5 -62°; C2-C3-C7-C8 -147° | 3.95 |

## CSc1cc2ccc(C(C)=O)cc2o1

| conformer | shape | relative energy (kJ/mol) |
| --- | --- | --- |
| 1 | C1-S2-C3-C4 -131°; C7-C8-C9-C10 0° | 0.00 |
| 2 | C1-S2-C3-C4 2°; C7-C8-C9-C10 0° | 0.16 |
| 3 | C1-S2-C3-C4 1°; C7-C8-C9-C10 179° | 0.20 |
| 4 | C1-S2-C3-C4 180°; C7-C8-C9-C10 0° | 3.00 |
| 5 | C1-S2-C3-C4 -180°; C7-C8-C9-C10 -180° | 4.23 |

## C#CC[C@H](O)CC(=O)CCC(C)=O

| conformer | shape | relative energy (kJ/mol) |
| --- | --- | --- |
| 1 | C2-C3-C4-O5 -177°; C3-C4-O5-H18 180°; C3-C4-C6-C7 -179°; C4-C6-C7-O8 -14°; C6-C7-C9-C10 155°; hydrogen bond O5-H···O8 2.05 Å | 0.00 |
| 2 | C2-C3-C4-O5 67°; C3-C4-O5-H18 175°; C3-C4-C6-C7 -180°; C4-C6-C7-O8 -4°; C6-C7-C9-C10 -145°; hydrogen bond O5-H···O8 2.09 Å | 4.10 |
| 3 | C2-C3-C4-O5 -57°; C3-C4-O5-H18 54°; C3-C4-C6-C7 -68°; C4-C6-C7-O8 -6°; C6-C7-C9-C10 158° | 7.85 |
| 4 | C2-C3-C4-O5 -59°; C3-C4-O5-H18 52°; C3-C4-C6-C7 177°; C4-C6-C7-O8 -140°; C6-C7-C9-C10 162° | 10.68 |
| 5 | C2-C3-C4-O5 -66°; C3-C4-O5-H18 175°; C3-C4-C6-C7 -179°; C4-C6-C7-O8 -9°; C6-C7-C9-C10 169°; hydrogen bond O5-H···O8 2.09 Å | 14.43 |

## C=CO[C@H]([SiH3])/C=C\c1ccc(OC)cc1

| conformer | shape | relative energy (kJ/mol) |
| --- | --- | --- |
| 1 | C1-C2-O3-C4 176°; C2-O3-C4-Si5 -168°; O3-C4-C6-C7 -133°; C6-C7-C8-C9 -40°; C10-C11-O12-C13 1° | 0.00 |
| 2 | C1-C2-O3-C4 0°; C2-O3-C4-Si5 -84°; O3-C4-C6-C7 -120°; C6-C7-C8-C9 45°; C10-C11-O12-C13 180° | 3.92 |
| 3 | C1-C2-O3-C4 1°; C2-O3-C4-Si5 -84°; O3-C4-C6-C7 -145°; C6-C7-C8-C9 -126°; C10-C11-O12-C13 -180° | 4.47 |
| 4 | C1-C2-O3-C4 0°; C2-O3-C4-Si5 -165°; O3-C4-C6-C7 15°; C6-C7-C8-C9 -137°; C10-C11-O12-C13 180° | 4.49 |
| 5 | C1-C2-O3-C4 1°; C2-O3-C4-Si5 -84°; O3-C4-C6-C7 -146°; C6-C7-C8-C9 -126°; C10-C11-O12-C13 2° | 4.58 |